**Reaction thermochemistry, computed (gas phase, 298.15 K, ±0.6 kcal/mol)**

| reaction | ΔH (kcal/mol) |
| --- | --- |
| C#CC1CCC(Cl)C1 ⇌ C#CC1C=CCC1 + hydrogen chloride (Cl) | 15.0 |
| C#CC1CCC(N)C1 + chlorine (ClCl) ⇌ C#CC1CCC(N)(Cl)C1 + hydrogen chloride (Cl) | -37.0 |
| propargylcyclopentane (C#CCC1CCCC1) + chlorine (ClCl) ⇌ C#CC(Cl)C1CCCC1 + hydrogen chloride (Cl) | -27.2 |
| cyclopropylcyclopentane (C1CCC(C2CC2)C1) + chlorine (ClCl) ⇌ ClC1CCC(C2CC2)C1 + hydrogen chloride (Cl) | -32.6 |
| cyclobutylcyclopentane (C1CCC(C2CCC2)C1) + chlorine (ClCl) ⇌ ClC1CCC(C2CCC2)C1 + hydrogen chloride (Cl) | -32.5 |
| C=CC1CCC(Br)C1 + hydrogen bromide (Br) ⇌ BrCCC1CCC(Br)C1 | -17.3 |
| C=CC1CCC(S)C1 + bromine (BrBr) ⇌ SC1CCC(C(Br)CBr)C1 | -30.5 |
| C=CC1CCC(SC)C1 + hydrogen bromide (Br) ⇌ CSC1CCC(C(C)Br)C1 | -20.4 |
| vinylcyclopentane (C=CC1CCCC1) + methane (C) ⇌ ethylene (C=C) + methylcyclopentane (CC1CCCC1) | 5.3 |
| allylcyclopentane (C=CCC1CCCC1) + hydrogen bromide (Br) ⇌ BrCCCC1CCCC1 | -16.9 |
| propynylcyclopentane (CC#CC1CCCC1) + chlorine (ClCl) ⇌ CC#CC1CCCC1Cl + hydrogen chloride (Cl) | -31.8 |
| (2-oxopropyl)cyclopentane (CC(=O)CC1CCCC1) + hydrogen cyanide (C#N) ⇌ CC(O)(C#N)CC1CCCC1 | -9.8 |